# Tautomers (computed, isolated molecules, 298.15 K, ±0.4 kcal/mol)

tautomer A   tautomer B       ΔH (A to B) (kcal/mol)  ΔG (A to B) (kcal/mol)  B at equilibrium (%)
Sc1ccncc1Br  S=c1cc[nH]cc1Br  8.2                     8.5                     <1
Sc1ccncc1Br  S=C1C=CN=CC1Br   26.3                    26.1                    <1